Electron affinities of radicals, calculated (isolated molecules, 298.15 K, from a machine-learned potential, ±2 kJ/mol):

radical	anion	electron affinity (kJ/mol)
C=CCC=C[NH]	C=CCC=C[NH-]	118.1
N#C[C]1CCCC(CO)C1	N#C[C-]1CCCC(CO)C1	138.9
C#CCCN(C)C(=O)[CH]S	C#CCCN(C)C(=O)[CH-]S	154.4
C#CCO[CH]C(=O)O	C#CCO[CH-]C(=O)O	160.1
[CH2]C(=O)NCCc1cccc(C2CC2)c1	[CH2-]C(=O)NCCc1cccc(C2CC2)c1	169.7
[CH2]C(=O)c1ccc2ccc(C)cc2n1	[CH2-]C(=O)c1ccc2ccc(C)cc2n1	200.8
[CH2]C(=O)NCNS(=O)(=O)COC	[CH2-]C(=O)NCNS(=O)(=O)COC	202.5
CO[CH]S(=O)(=O)NCNC(C)=O	CO[CH-]S(=O)(=O)NCNC(C)=O	213.3
N#CC1CCCC(C[O])C1	N#CC1CCCC(C[O-])C1	215.5
C#CCCN(C)C(=O)C[S]	C#CCCN(C)C(=O)C[S-]	247.7
CC(=O)[N]CCc1cccc(C2CC2)c1	CC(=O)[N-]CCc1cccc(C2CC2)c1	272.1
[C]#CCC=NCBr	[C-]#CCC=NCBr	319.0
[C]#CCCN(C)C(=O)CS	[C-]#CCCN(C)C(=O)CS	321.9
[O]C(=O)c1ncc(O)cn1	O=C([O-])c1ncc(O)cn1	330.3
COCS(=O)(=O)NC[N]C(C)=O	COCS(=O)(=O)NC[N-]C(C)=O	335.6
COCS(=O)(=O)[N]CNC(C)=O	COCS(=O)(=O)[N-]CNC(C)=O	347.2
[C]#CCOCC(=O)O	[C-]#CCOCC(=O)O	347.7
[O]c1cnc(C(=O)O)nc1	O=C(O)c1ncc([O-])cn1	356.8
CP(C)COC([O])=O	CP(C)COC(=O)[O-]	372.6